Acidities, calculated (gas phase, 298.15 K, ±1.9 kJ/mol):

C=CC=CNC(C)=O

ion formed: atom, deprotonation enthalpy (kJ/mol)
- C=CC=C[N-]C(C)=O: N, 1451.0
- C=CC=CNC([CH2-])=O: C, 1521.1

C=CC=CN[N+](=O)[O-]

- C=CC=C[N-][N+](=O)[O-]: N, 1372.2

C=CC=CP(=O)(O)O

- C=CC=CP(=O)([O-])O: O, 1377.7